# Conformers (calculated, gas phase, atoms numbered as in the SMILES, hydrogens last, ±0.004 eV)

## CC(=O)Nc1ccc(C)c(C)c1

conformer  shape                                ΔE (eV)
1          C1-C2-N4-C5 -178°; C2-N4-C5-C6 179°  0.000
2          C1-C2-N4-C5 -2°; C2-N4-C5-C6 -129°   0.091
3          C1-C2-N4-C5 -1°; C2-N4-C5-C6 1°      0.149

## CCc1cscc1C(C)C

conformer  shape                               ΔE (eV)
1          C1-C2-C3-C4 101°; C6-C7-C8-C9 -59°  0.000
2          C1-C2-C3-C4 0°; C6-C7-C8-C9 -62°    0.009
3          C1-C2-C3-C4 78°; C6-C7-C8-C9 110°   0.060
4          C1-C2-C3-C4 105°; C6-C7-C8-C9 145°  0.122

## NC[C@@H](CBr)C(F)(F)F

conformer  shape                                                                     ΔE (eV)
1          H10-N1-C2-C3 163°; N1-C2-C3-C4 -52°; C2-C3-C4-Br5 -69°; C2-C3-C6-F7 -67°  0.000
2          H10-N1-C2-C3 -55°; N1-C2-C3-C4 -46°; C2-C3-C4-Br5 -58°; C2-C3-C6-F7 -62°  0.027
3          H10-N1-C2-C3 158°; N1-C2-C3-C4 52°; C2-C3-C4-Br5 51°; C2-C3-C6-F7 61°     0.033
4          H10-N1-C2-C3 -62°; N1-C2-C3-C4 160°; C2-C3-C4-Br5 -71°; C2-C3-C6-F7 55°   0.056
5          H10-N1-C2-C3 74°; N1-C2-C3-C4 67°; C2-C3-C4-Br5 -154°; C2-C3-C6-F7 -178°  0.075

## COC(=O)[C@@H]1CCCNN(C(F)F)C1

conformer  shape                                                   ΔE (eV)
1          C1-O2-C3-O4 0°; O2-C3-C5-C6 131°; N9-N10-C11-F12 167°   0.000
2          C1-O2-C3-O4 0°; O2-C3-C5-C6 -130°; N9-N10-C11-F12 -59°  0.059
3          C1-O2-C3-O4 0°; O2-C3-C5-C6 76°; N9-N10-C11-F12 -76°    0.076
4          C1-O2-C3-O4 -1°; O2-C3-C5-C6 -70°; N9-N10-C11-F12 -53°  0.085
5          C1-O2-C3-O4 0°; O2-C3-C5-C6 -174°; N9-N10-C11-F12 63°   0.087

## CS(=O)(=O)[C@@H]1CCO[C@@H](O)CC1

conformer  shape                                  ΔE (eV)
1          C1-S2-C5-C6 70°; O8-C9-O10-H22 -59°    0.000
2          C1-S2-C5-C6 -57°; O8-C9-O10-H22 -60°   0.016
3          C1-S2-C5-C6 -57°; O8-C9-O10-H22 -53°   0.108
4          C1-S2-C5-C6 -165°; O8-C9-O10-H22 -52°  0.123
5          C1-S2-C5-C6 -177°; O8-C9-O10-H22 -45°  0.132

## CS(=O)(=O)[C@@H]1CCO[C@H](O)CC1

conformer  shape                                 ΔE (eV)
1          C1-S2-C5-C6 -74°; O8-C9-O10-H22 58°   0.000
2          C1-S2-C5-C6 177°; O8-C9-O10-H22 57°   0.020
3          C1-S2-C5-C6 62°; O8-C9-O10-H22 57°    0.042
4          C1-S2-C5-C6 -177°; O8-C9-O10-H22 59°  0.050
5          C1-S2-C5-C6 62°; O8-C9-O10-H22 71°    0.068